Bond strengths of CCC(N)C(=O)NCCO, computed (isolated molecules, 298.15 K, ±0.5 kcal/mol):

| bond | radicals formed | bond dissociation enthalpy (kcal/mol) |
| --- | --- | --- |
| C-C | ethyl radical ([CH2]C) + N[CH]C(=O)NCCO | 75.6 |
| C-C | [CH2]NC(=O)C(N)CC + [CH2]O | 80.4 |
| C-N | CC[CH]C(=O)NCCO + amino radical ([NH2]) | 81.1 |
| C-H | CC[C](N)C(=O)NCCO + hydrogen atom ([H]) | 82.4 |
| C-C | CC[CH]N + O=[C]NCCO | 82.7 |
| C-C | methyl radical ([CH3]) + [CH2]C(N)C(=O)NCCO | 88.3 |
| C-H | CCC(N)C(=O)N[CH]CO + hydrogen atom ([H]) | 92.2 |
| C-H | CCC(N)C(=O)NC[CH]O + hydrogen atom ([H]) | 93.0 |
| C-O | [CH2]CNC(=O)C(N)CC + hydroxyl radical ([OH]) | 95.6 |
| C-H | C[CH]C(N)C(=O)NCCO + hydrogen atom ([H]) | 96.5 |
| C-N | CCC(N)[C]=O + [NH]CCO | 96.9 |
| C-N | CCC(N)C([NH])=O + [CH2]CO | 98.6 |
| C-H | [CH2]CC(N)C(=O)NCCO + hydrogen atom ([H]) | 98.8 |
| N-H | CCC([NH])C(=O)NCCO + hydrogen atom ([H]) | 99.7 |
| O-H | CCC(N)C(=O)NCC[O] + hydrogen atom ([H]) | 104.7 |
| N-H | CCC(N)C(=O)[N]CCO + hydrogen atom ([H]) | 107.5 |